# Geometry and vibrations (computed, isolated molecules, Å, at the energy minimum)

## CN[C@@H]1S[C@H](C(=O)O)C[C@@H](F)[C@@H](C=O)C[C@H]1CO, C11H18FNO4S

36
CN[C@@H]1S[C@H](C(=O)O)C[C@@H](F)[C@@H](C=O)C[C@H]1CO C11H18FNO4S
C 3.000 1.976 0.606
N 1.877 1.984 -0.328
C 0.821 1.050 -0.002
S 1.449 -0.676 -0.239
C 0.523 -1.654 1.001
C 1.571 -2.291 1.880
O 2.013 -3.399 1.738
O 1.978 -1.453 2.854
C -0.369 -2.705 0.355
C -1.689 -2.195 -0.182
F -2.504 -1.868 0.910
C -1.643 -0.989 -1.114
C -2.821 -1.009 -2.072
O -3.520 -1.964 -2.291
C -1.590 0.380 -0.402
C -0.453 1.330 -0.801
C -0.929 2.771 -0.568
O -0.089 3.758 -1.115
H 3.444 0.986 0.732
H 3.758 2.668 0.249
H 2.649 2.324 1.576
H 2.199 1.820 -1.275
H 0.605 1.152 1.065
H -0.050 -0.958 1.611
H 2.672 -1.916 3.340
H 0.178 -3.198 -0.450
H -0.600 -3.475 1.092
H -2.195 -3.009 -0.700
H -0.760 -1.096 -1.752
H -2.998 -0.052 -2.598
H -2.534 0.895 -0.600
H -1.585 0.231 0.677
H -0.231 1.221 -1.868
H -1.075 2.925 0.510
H -1.900 2.896 -1.046
H 0.799 3.541 -0.797

Frequencies (harmonic, cm-1): 37, 48, 52, 68, 84, 95, 114, 116, 143, 154, 183, 191, 196, 226, 231, 252, 257, 300, 316, 357, 377, 413, 432, 467, 478, 493, 566, 584, 632, 640, 675, 690, 717, 734, 782, 818, 841, 861, 898, 910, 945, 967, 997, 1003, 1045, 1053, 1080, 1098, 1113, 1119, 1122, 1142, 1157, 1162, 1168, 1189, 1191, 1212, 1232, 1248, 1271, 1284, 1297, 1303, 1317, 1341, 1378, 1385, 1391, 1399, 1405, 1415, 1420, 1431, 1459, 1471, 1481, 1489, 1499, 1505, 1516, 1529, 1784, 1816, 2912, 2967, 3020, 3026, 3030, 3038, 3043, 3057, 3082, 3095, 3096, 3100, 3102, 3110, 3137, 3508, 3667, 3767
Zero-point energy: 185.9 kcal/mol
Entropy at 298.15 K (vibrations below 60 cm^-1 counted as 60): 592.5 J/(mol K)
Rotational constants (GHz): 0.373, 0.362, 0.207

## CN[C@@H]1S[C@H](C(=O)O)C[C@@H](F)[C@H](C=O)C[C@@H]1CO, C11H18FNO4S

36
CN[C@@H]1S[C@H](C(=O)O)C[C@@H](F)[C@H](C=O)C[C@@H]1CO C11H18FNO4S
C 3.300 -1.045 -0.833
N 2.098 -1.692 -0.304
C 0.982 -0.752 -0.154
S -0.226 -1.501 0.986
C -0.412 -0.125 2.168
C -1.030 -0.728 3.410
O -0.496 -0.793 4.483
O -2.279 -1.177 3.179
C -1.250 1.075 1.710
C -0.556 2.055 0.763
F 0.814 2.098 1.058
C -0.740 1.868 -0.744
C -1.965 2.645 -1.187
O -2.771 3.148 -0.444
C -0.905 0.466 -1.351
C 0.336 -0.411 -1.503
C -0.062 -1.665 -2.287
O 1.038 -2.419 -2.745
H 4.135 -1.736 -0.751
H 3.551 -0.121 -0.301
H 3.161 -0.813 -1.887
H 2.297 -2.076 0.610
H 1.318 0.170 0.324
H 0.581 0.203 2.463
H -2.598 -1.548 4.012
H -1.511 1.636 2.610
H -2.188 0.738 1.269
H -0.928 3.050 0.995
H 0.116 2.354 -1.226
H -2.101 2.699 -2.282
H -1.667 -0.084 -0.794
H -1.310 0.606 -2.359
H 1.077 0.131 -2.100
H -0.625 -1.366 -3.172
H -0.731 -2.275 -1.666
H 1.552 -2.617 -1.948

Frequencies (harmonic, cm-1): 35, 42, 56, 75, 87, 100, 114, 134, 162, 174, 194, 209, 216, 224, 227, 251, 294, 306, 323, 350, 368, 407, 423, 438, 492, 532, 584, 593, 601, 655, 684, 691, 729, 759, 782, 829, 842, 864, 905, 918, 932, 954, 985, 1005, 1036, 1043, 1069, 1082, 1097, 1112, 1126, 1141, 1165, 1175, 1185, 1200, 1208, 1230, 1243, 1264, 1270, 1299, 1313, 1338, 1344, 1360, 1371, 1387, 1394, 1398, 1399, 1411, 1426, 1443, 1457, 1473, 1479, 1483, 1493, 1507, 1516, 1527, 1777, 1820, 2931, 2988, 2996, 3016, 3018, 3024, 3042, 3063, 3072, 3081, 3098, 3099, 3108, 3128, 3138, 3528, 3658, 3770
Zero-point energy: 186.4 kcal/mol
Entropy at 298.15 K (vibrations below 60 cm^-1 counted as 60): 584.2 J/(mol K)
Rotational constants (GHz): 0.407, 0.330, 0.235

## CN[C@@H]1S[C@@H](Cl)[C@@]2(/C=C\[C@@H](N)O)[C@H](C)S[C@@]12C(C)C, C13H23ClN2OS2

42
CN[C@@H]1S[C@@H](Cl)[C@@]2(/C=C\[C@@H](N)O)[C@H](C)S[C@@]12C(C)C C13H23ClN2OS2
C 2.357 1.569 3.439
N 1.927 1.126 2.121
C 0.578 1.516 1.801
S -0.719 0.709 2.825
C -0.623 -0.702 1.713
Cl -1.975 -1.812 2.062
C -0.534 -0.207 0.244
C 0.217 -1.262 -0.531
C -0.188 -2.443 -1.010
C -1.532 -3.106 -0.946
N -1.954 -3.468 -2.266
O -1.425 -4.283 -0.136
C -1.895 0.333 -0.294
C -2.304 0.042 -1.725
S -1.368 2.078 -0.089
C 0.189 1.206 0.335
C 1.341 1.544 -0.630
C 1.775 2.995 -0.429
C 1.020 1.336 -2.108
H 2.387 2.659 3.450
H 3.363 1.203 3.629
H 1.696 1.232 4.243
H 2.036 0.123 2.042
H 0.481 2.587 1.985
H 0.266 -1.291 1.935
H 1.273 -1.046 -0.650
H 0.567 -3.066 -1.481
H -2.283 -2.451 -0.510
H -1.259 -4.064 -2.698
H -2.812 -4.002 -2.211
H -1.334 -3.994 0.778
H -2.709 0.099 0.391
H -2.609 -0.991 -1.875
H -1.497 0.259 -2.420
H -3.146 0.686 -1.979
H 2.185 0.906 -0.357
H 0.928 3.668 -0.586
H 2.540 3.256 -1.159
H 2.186 3.163 0.564
H 0.240 2.026 -2.428
H 1.916 1.541 -2.695
H 0.696 0.325 -2.340

Frequencies (harmonic, cm-1): 49, 72, 79, 86, 114, 122, 143, 150, 154, 157, 173, 192, 208, 213, 229, 244, 264, 272, 278, 286, 298, 313, 317, 340, 361, 364, 379, 384, 431, 450, 455, 470, 530, 551, 565, 607, 662, 688, 714, 727, 750, 765, 812, 828, 864, 875, 887, 924, 937, 972, 980, 1000, 1009, 1015, 1030, 1036, 1057, 1067, 1077, 1117, 1131, 1140, 1146, 1156, 1159, 1187, 1196, 1210, 1215, 1220, 1234, 1243, 1278, 1321, 1333, 1340, 1344, 1354, 1361, 1388, 1398, 1418, 1419, 1433, 1457, 1466, 1490, 1493, 1497, 1498, 1499, 1506, 1516, 1528, 1529, 1670, 1703, 3001, 3029, 3040, 3043, 3053, 3073, 3079, 3079, 3083, 3101, 3102, 3115, 3130, 3130, 3130, 3133, 3136, 3154, 3159, 3502, 3520, 3587, 3794
Zero-point energy: 222.6 kcal/mol
Entropy at 298.15 K (vibrations below 60 cm^-1 counted as 60): 621.3 J/(mol K)
Rotational constants (GHz): 0.419, 0.244, 0.201